## Computed vibrations (isolated molecules, harmonic)

### CP(C)c1ccc(OC(F)(F)F)cc1, C9H10F3OP

Frequencies (harmonic, cm-1): 17, 39, 60, 104, 111, 158, 183, 208, 214, 246, 290, 316, 346, 380, 414, 445, 453, 526, 550, 626, 633, 680, 696, 722, 724, 726, 824, 827, 836, 842, 889, 916, 946, 967, 968, 986, 1037, 1126, 1133, 1204, 1213, 1252, 1256, 1293, 1317, 1321, 1330, 1347, 1438, 1465, 1468, 1477, 1480, 1537, 1626, 1646, 3028, 3030, 3115, 3115, 3130, 3131, 3178, 3184, 3210, 3238
Zero-point energy: 4.785 eV
Entropy at 298.15 K (vibrations below 60 cm^-1 counted as 60): 494.2 J/(mol K)
Rotational constants (GHz): 1.916, 0.240, 0.235

### CP(C)c1ccc(S)cc1, C8H11PS

Frequencies (harmonic, cm-1): 38, 73, 126, 145, 166, 206, 209, 232, 278, 310, 328, 377, 404, 503, 527, 641, 690, 721, 723, 754, 818, 833, 846, 888, 914, 936, 967, 969, 985, 1034, 1106, 1131, 1145, 1209, 1291, 1316, 1326, 1337, 1421, 1465, 1467, 1476, 1480, 1520, 1595, 1631, 2718, 3028, 3030, 3114, 3114, 3130, 3130, 3168, 3174, 3186, 3190
Zero-point energy: 4.497 eV
Entropy at 298.15 K (vibrations below 60 cm^-1 counted as 60): 441.7 J/(mol K)
Rotational constants (GHz): 2.824, 0.442, 0.424

### CS(=O)(=O)c1ccc(C(=O)OO)cc1, C8H8O5S

Frequencies (harmonic, cm-1): 29, 49, 58, 111, 136, 192, 208, 220, 234, 313, 321, 373, 407, 421, 432, 455, 490, 497, 540, 569, 636, 703, 737, 763, 795, 867, 878, 901, 921, 975, 975, 996, 1007, 1038, 1111, 1121, 1130, 1193, 1199, 1307, 1328, 1335, 1352, 1385, 1430, 1459, 1462, 1505, 1531, 1620, 1650, 1782, 3060, 3166, 3176, 3206, 3208, 3219, 3224, 3513
Zero-point energy: 4.273 eV
Entropy at 298.15 K (vibrations below 60 cm^-1 counted as 60): 478.2 J/(mol K)
Rotational constants (GHz): 2.022, 0.262, 0.245

### CS(=O)(=O)c1ccc(C(N)=O)cc1, C8H9NO3S

Frequencies (harmonic, cm-1): 34, 62, 67, 131, 161, 210, 236, 240, 298, 318, 377, 409, 420, 429, 442, 507, 537, 559, 566, 637, 653, 708, 759, 778, 807, 864, 878, 975, 975, 989, 1005, 1037, 1096, 1116, 1125, 1146, 1192, 1199, 1324, 1328, 1352, 1381, 1384, 1426, 1459, 1462, 1530, 1617, 1628, 1650, 1763, 3060, 3166, 3176, 3190, 3202, 3212, 3217, 3600, 3732
Zero-point energy: 4.513 eV
Entropy at 298.15 K (vibrations below 60 cm^-1 counted as 60): 461.3 J/(mol K)
Rotational constants (GHz): 2.101, 0.341, 0.316

### CS(=O)(=O)c1ccc(CO)cc1, C8H10O3S

Frequencies (harmonic, cm-1): 32, 43, 78, 138, 174, 216, 238, 274, 300, 320, 351, 410, 417, 453, 473, 529, 566, 639, 663, 725, 782, 816, 851, 866, 972, 975, 980, 996, 1004, 1037, 1080, 1118, 1126, 1188, 1198, 1213, 1233, 1315, 1328, 1351, 1377, 1384, 1414, 1442, 1460, 1463, 1507, 1533, 1621, 1650, 3027, 3060, 3089, 3166, 3176, 3178, 3198, 3208, 3211, 3833
Zero-point energy: 4.678 eV
Entropy at 298.15 K (vibrations below 60 cm^-1 counted as 60): 449.6 J/(mol K)
Rotational constants (GHz): 2.327, 0.406, 0.379